Enthalpies of isomers (computed, gas phase, 298.15 K)

**C10H8N2O6 (±1.2 kJ/mol)**

isomer: enthalpy above the lowest of these (kJ/mol)
O=C(/C=C\[N+](=O)[O-])OCc1ccc([N+](=O)[O-])cc1: 15.6
O=C(/C=C/[N+](=O)[O-])OCc1ccc([N+](=O)[O-])cc1: 0.0

**C14H23NO (±1.1 kJ/mol)**

CC(=O)N[C@H]1C[C@H]2CCC[C@H]2[C@@H]2CCC[C@H]21: 8.3
CC(=O)N[C@H]1C[C@H]2CCC[C@H]2[C@H]2CCC[C@@H]21: 0.0
CC(=O)N[C@H]1C[C@H]2CCC[C@@H]2[C@@H]2CCC[C@H]21: 39.3
CC(=O)N[C@H]1C[C@H]2CCC[C@H]2[C@H]2CCC[C@H]21: 10.7

**C13H24N2 (±3 kJ/mol)**

C1CC[C@H]2C[C@@H]3CCN[C@H]3CNC[C@@H]2C1: 24.8
C1CC[C@H]2C[C@@H]3CCNC[C@H]3N[C@H]2CC1: 0.0
C1C[C@H](CN[C@H]2CC[C@@H]3CC[C@@H]3C2)CN1: 110.7
C1CC[C@H]2CNCC[C@]23CNCC[C@H]3C1: 26.3

**C6H12O3 (±0.8 kJ/mol)**

CC(C)[C@H](O)[C@@H](O)C=O: 0.0
CC(C)[C@H](O)[C@H](O)C=O: 5.7